**Bond strengths, calculated (gas phase, 298.15 K, ±1.9 kJ/mol)**

C#CCN=CCCN

bond: radicals formed; bond dissociation enthalpy (kJ/mol)
- C-C: [C]#C + [CH2]N=CCCN; 466.7
- C-N: C#C[CH2] + [N]=CCCN; 259.9
- C-C: [CH]=NCC#C + [CH2]CN; 388.2
- C-C: C#CCN=C[CH2] + [CH2]N; 306.6
- C-N: C#CCN=CC[CH2] + amino radical, [NH2]; 365.2
- C-H: [C]#CCN=CCCN + hydrogen atom, [H]; 560.8
- C-H: C#C[CH]N=CCCN + hydrogen atom, [H]; 335.3
- C-H: C#CCN=[C]CCN + hydrogen atom, [H]; 407.5
- C-H: C#CCN=C[CH]CN + hydrogen atom, [H]; 377.8
- C-H: C#CCN=CC[CH]N + hydrogen atom, [H]; 384.3
- N-H: C#CCN=CCC[NH] + hydrogen atom, [H]; 423.0

C#CCN=CCO

- C-C: [C]#C + [CH2]N=CCO; 465.9
- C-N: C#C[CH2] + [N]=CCO; 270.4
- C-C: [CH]=NCC#C + [CH2]O; 374.7
- C-O: C#CCN=C[CH2] + hydroxyl radical, [OH]; 356.1
- C-H: [C]#CCN=CCO + hydrogen atom, [H]; 559.0
- C-H: C#C[CH]N=CCO + hydrogen atom, [H]; 336.2
- C-H: C#CCN=[C]CO + hydrogen atom, [H]; 415.8
- C-H: C#CCN=C[CH]O + hydrogen atom, [H]; 330.4
- O-H: C#CCN=CC[O] + hydrogen atom, [H]; 454.0

C=CCC=NCC(=O)O

- C-C: vinyl radical, [CH]=C + [CH2]C=NCC(=O)O; 371.9
- C-C: allyl radical, [CH2]C=C + [CH]=NCC(=O)O; 323.6
- C-N: C=CCC=[N] + [CH2]C(=O)O; 293.4
- C-C: [CH2]N=CCC=C + O=[C]O; 334.5
- C-O: C=CCC=NC[C]=O + hydroxyl radical, [OH]; 459.3
- C-H: [CH]=CCC=NCC(=O)O + hydrogen atom, [H]; 466.2
- C-H: C=[C]CC=NCC(=O)O + hydrogen atom, [H]; 455.5
- C-H: C=C[CH]C=NCC(=O)O + hydrogen atom, [H]; 328.1
- C-H: C=CC[C]=NCC(=O)O + hydrogen atom, [H]; 412.0
- C-H: C=CCC=N[CH]C(=O)O + hydrogen atom, [H]; 352.7
- O-H: C=CCC=NCC([O])=O + hydrogen atom, [H]; 463.6

C=CCC=NCC(C)=O

- C-C: vinyl radical, [CH]=C + [CH2]C=NCC(C)=O; 371.9
- C-C: allyl radical, [CH2]C=C + [CH]=NCC(C)=O; 318.9
- C-N: C=CCC=[N] + [CH2]C(C)=O; 287.5
- C-C: [CH2]N=CCC=C + acetyl radical, C[C]=O; 297.9
- C-C: C=CCC=NC[C]=O + methyl radical, [CH3]; 357.6
- C-H: [CH]=CCC=NCC(C)=O + hydrogen atom, [H]; 465.8
- C-H: C=[C]CC=NCC(C)=O + hydrogen atom, [H]; 453.4
- C-H: C=C[CH]C=NCC(C)=O + hydrogen atom, [H]; 332.7
- C-H: C=CC[C]=NCC(C)=O + hydrogen atom, [H]; 411.3
- C-H: C=CCC=N[CH]C(C)=O + hydrogen atom, [H]; 340.9
- C-H: [CH2]C(=O)CN=CCC=C + hydrogen atom, [H]; 400.9

C=CCC=NCC=C

- C-C: vinyl radical, [CH]=C + [CH2]C=NCC=C; 373.3
- C-C: allyl radical, [CH2]C=C + [CH]=NCC=C; 315.4
- C-N: C=CCC=[N] + allyl radical, [CH2]C=C; 251.7
- C-C: [CH2]N=CCC=C + vinyl radical, [CH]=C; 370.5
- C-H: [CH]=CCC=NCC=C + hydrogen atom, [H]; 465.4
- C-H: C=[C]CC=NCC=C + hydrogen atom, [H]; 454.1
- C-H: C=C[CH]C=NCC=C + hydrogen atom, [H]; 324.4
- C-H: C=CC[C]=NCC=C + hydrogen atom, [H]; 408.7
- C-H: C=C[CH]N=CCC=C + hydrogen atom, [H]; 323.3
- C-H: C=[C]CN=CCC=C + hydrogen atom, [H]; 455.0
- C-H: [CH]=CCN=CCC=C + hydrogen atom, [H]; 465.2

C=CCC=NCCC

- C-C: vinyl radical, [CH]=C + [CH2]C=NCCC; 373.0
- C-C: allyl radical, [CH2]C=C + [CH]=NCCC; 314.6
- C-N: C=CCC=[N] + [CH2]CC; 316.7
- C-C: [CH2]N=CCC=C + ethyl radical, [CH2]C; 326.4
- C-C: [CH2]CN=CCC=C + methyl radical, [CH3]; 378.3
- C-H: [CH]=CCC=NCCC + hydrogen atom, [H]; 465.3
- C-H: C=[C]CC=NCCC + hydrogen atom, [H]; 454.2
- C-H: C=C[CH]C=NCCC + hydrogen atom, [H]; 334.8
- C-H: C=CC[C]=NCCC + hydrogen atom, [H]; 408.2
- C-H: C=CCC=N[CH]CC + hydrogen atom, [H]; 362.5
- C-H: C=CCC=NC[CH]C + hydrogen atom, [H]; 418.5
- C-H: [CH2]CCN=CCC=C + hydrogen atom, [H]; 424.6

C=CCC=NCS

- C-C: vinyl radical, [CH]=C + [CH2]C=NCS; 371.6
- C-C: allyl radical, [CH2]C=C + [CH]=NCS; 319.1
- C-N: C=CCC=[N] + [CH2]S; 286.6
- C-S: [CH2]N=CCC=C + sulfanyl radical, [SH]; 262.4
- C-H: [CH]=CCC=NCS + hydrogen atom, [H]; 465.5
- C-H: C=[C]CC=NCS + hydrogen atom, [H]; 452.9
- C-H: C=C[CH]C=NCS + hydrogen atom, [H]; 323.3
- C-H: C=CC[C]=NCS + hydrogen atom, [H]; 411.1
- C-H: C=CCC=N[CH]S + hydrogen atom, [H]; 344.5
- S-H: C=CCC=NC[S] + hydrogen atom, [H]; 365.9

C=CCN=CCC(N)=O

- C-C: vinyl radical, [CH]=C + [CH2]N=CCC(N)=O; 372.1
- C-N: allyl radical, [CH2]C=C + [N]=CCC(N)=O; 261.9
- C-C: [CH]=NCC=C + [CH2]C(N)=O; 370.4
- C-C: [CH2]C=NCC=C + N[C]=O; 325.5
- C-N: C=CCN=CC[C]=O + amino radical, [NH2]; 422.7
- C-H: [CH]=CCN=CCC(N)=O + hydrogen atom, [H]; 466.9
- C-H: C=[C]CN=CCC(N)=O + hydrogen atom, [H]; 456.6
- C-H: C=C[CH]N=CCC(N)=O + hydrogen atom, [H]; 332.1
- C-H: C=CCN=[C]CC(N)=O + hydrogen atom, [H]; 405.8
- C-H: C=CCN=C[CH]C(N)=O + hydrogen atom, [H]; 360.1
- N-H: C=CCN=CCC([NH])=O + hydrogen atom, [H]; 478.9